Calculated conformers (isolated molecules, atoms numbered as in the SMILES, hydrogens last, from a machine-learned potential, ±0.004 eV)

CCOc1cc(CN)cc2nc(S(=O)(=O)Nc3c[nH]cn3)nnc12:

conformer: shape | relative energy (eV)
- 1: C1-C2-O3-C4 -180°; C2-O3-C4-C5 0°; C5-C6-C7-N8 -45°; C6-C7-N8-H33 -70°; N11-C12-S13-O14 -68° | 0.000
- 2: C1-C2-O3-C4 -180°; C2-O3-C4-C5 1°; C5-C6-C7-N8 47°; C6-C7-N8-H33 -173°; N11-C12-S13-O14 161° | 0.003
- 3: C1-C2-O3-C4 180°; C2-O3-C4-C5 0°; C5-C6-C7-N8 -75°; C6-C7-N8-H33 60°; N11-C12-S13-O14 21° | 0.031
- 4: C1-C2-O3-C4 79°; C2-O3-C4-C5 1°; C5-C6-C7-N8 -46°; C6-C7-N8-H33 -70°; N11-C12-S13-O14 -153° | 0.050
- 5: C1-C2-O3-C4 -152°; C2-O3-C4-C5 143°; C5-C6-C7-N8 44°; C6-C7-N8-H33 -173°; N11-C12-S13-O14 155° | 0.098

CCOc1cc(CSC)cc(S(=O)(=O)[C@H]2NCCC[C@H]2NO)c1:

- 1: C1-C2-O3-C4 179°; C2-O3-C4-C5 -179°; C5-C6-C7-S8 -70°; C6-C7-S8-C9 -61°; C10-C11-S12-O13 -18°; S12 on C15 equatorial; N21 on C20 axial | 0.000
- 2: C1-C2-O3-C4 179°; C2-O3-C4-C5 2°; C5-C6-C7-S8 -67°; C6-C7-S8-C9 -61°; C10-C11-S12-O13 -160°; S12 on C15 equatorial; N21 on C20 axial; hydrogen bond N16-H···O22 2.29 Å; hydrogen bond O22-H···O13 2.12 Å | 0.083
- 3: C1-C2-O3-C4 -178°; C2-O3-C4-C5 -2°; C5-C6-C7-S8 65°; C6-C7-S8-C9 60°; C10-C11-S12-O13 167°; S12 on C15 equatorial; N21 on C20 axial; hydrogen bond O22-H···O13 2.08 Å | 0.173
- 4: C1-C2-O3-C4 180°; C2-O3-C4-C5 0°; C5-C6-C7-S8 -63°; C6-C7-S8-C9 -60°; C10-C11-S12-O13 32°; S12 on C15 equatorial; N21 on C20 axial; hydrogen bond N16-H···O22 2.29 Å; hydrogen bond O22-H···O14 2.05 Å | 0.178

CCOc1cc(Cc2nnn[nH]2)on1:

- 1: C1-C2-O3-C4 180°; C2-O3-C4-C5 180°; C5-C6-C7-C8 -118°; C6-C7-C8-N9 143° | 0.000
- 2: C1-C2-O3-C4 -79°; C2-O3-C4-C5 179°; C5-C6-C7-C8 -119°; C6-C7-C8-N9 143° | 0.026
- 3: C1-C2-O3-C4 -80°; C2-O3-C4-C5 -180°; C5-C6-C7-C8 117°; C6-C7-C8-N9 -143° | 0.026

CCOc1cc(Cl)c(NO)nc1OCC:

- 1: C1-C2-O3-C4 179°; C2-O3-C4-C5 1°; C6-C8-N9-O10 64°; C8-N9-O10-H23 -111°; N11-C12-O13-C14 0° | 0.000
- 2: C1-C2-O3-C4 -180°; C2-O3-C4-C5 0°; C6-C8-N9-O10 -161°; C8-N9-O10-H23 -19°; N11-C12-O13-C14 0°; hydrogen bond O10-H···N11 1.94 Å | 0.004
- 3: C1-C2-O3-C4 180°; C2-O3-C4-C5 1°; C6-C8-N9-O10 -64°; C8-N9-O10-H23 110°; N11-C12-O13-C14 3° | 0.022
- 4: C1-C2-O3-C4 178°; C2-O3-C4-C5 2°; C6-C8-N9-O10 -160°; C8-N9-O10-H23 -21°; N11-C12-O13-C14 -2°; hydrogen bond O10-H···N11 1.94 Å | 0.030

CCOc1cc(Cl)cc(NO)c1S(N)(=O)=O:

- 1: C1-C2-O3-C4 -171°; C2-O3-C4-C5 -76°; C8-C9-N10-O11 -28°; C9-N10-O11-H25 122°; C9-C12-S13-N14 -126°; hydrogen bond N10-H···O15 1.91 Å | 0.000
- 2: C1-C2-O3-C4 67°; C2-O3-C4-C5 28°; C8-C9-N10-O11 28°; C9-N10-O11-H25 -122°; C9-C12-S13-N14 126°; hydrogen bond N10-H···O16 1.90 Å | 0.103
- 3: C1-C2-O3-C4 -65°; C2-O3-C4-C5 -38°; C8-C9-N10-O11 29°; C9-N10-O11-H25 -122°; C9-C12-S13-N14 -120°; hydrogen bond N10-H···O15 1.91 Å | 0.110
- 4: C1-C2-O3-C4 -83°; C2-O3-C4-C5 4°; C8-C9-N10-O11 -30°; C9-N10-O11-H25 123°; C9-C12-S13-N14 121°; hydrogen bond N10-H···O16 1.91 Å | 0.140

CCOc1cc(Cl)cc([N+](=O)[O-])c1:

- 1: C1-C2-O3-C4 -180°; C2-O3-C4-C5 180°; C8-C9-N10-O11 0° | 0.000
- 2: C1-C2-O3-C4 180°; C2-O3-C4-C5 0°; C8-C9-N10-O11 1° | 0.018